Calculated bond dissociation enthalpies (isolated molecules, 298.15 K, some bonds left out, ±0.02 eV):

**COCOC(=O)C(N)O**

{"bond": "C-N", "radicals_formed": "COCOC(=O)[CH]O + [NH2]", "bond_dissociation_enthalpy_ev": 3.291}
{"bond": "C-H", "radicals_formed": "COCOC(=O)[C](N)O + [H]", "bond_dissociation_enthalpy_ev": 3.427}
{"bond": "C-O", "radicals_formed": "COCOC(=O)[CH]N + [OH]", "bond_dissociation_enthalpy_ev": 3.507}
{"bond": "C-O", "radicals_formed": "[CH3] + NC(O)C(=O)OC[O]", "bond_dissociation_enthalpy_ev": 3.633}
{"bond": "C-C", "radicals_formed": "COCO[C]=O + N[CH]O", "bond_dissociation_enthalpy_ev": 3.794}
{"bond": "C-O", "radicals_formed": "C[O] + [CH2]OC(=O)C(N)O", "bond_dissociation_enthalpy_ev": 3.897}
{"bond": "C-H", "radicals_formed": "[CH2]OCOC(=O)C(N)O + [H]", "bond_dissociation_enthalpy_ev": 4.273}
{"bond": "C-O", "radicals_formed": "COC[O] + NC(O)[C]=O", "bond_dissociation_enthalpy_ev": 4.281}
{"bond": "C-H", "radicals_formed": "CO[CH]OC(=O)C(N)O + [H]", "bond_dissociation_enthalpy_ev": 4.282}
{"bond": "N-H", "radicals_formed": "COCOC(=O)C([NH])O + [H]", "bond_dissociation_enthalpy_ev": 4.449}
{"bond": "O-H", "radicals_formed": "COCOC(=O)C(N)[O] + [H]", "bond_dissociation_enthalpy_ev": 4.767}

**CC(=O)N1CCC(S(C)(=O)=O)CC1**

{"bond": "C-S", "radicals_formed": "CC(=O)N1CC[CH]CC1 + C[S](=O)=O", "bond_dissociation_enthalpy_ev": 3.095}
{"bond": "C-S", "radicals_formed": "CC(=O)N1CCC([S](=O)=O)CC1 + [CH3]", "bond_dissociation_enthalpy_ev": 3.099}
{"bond": "C-C", "radicals_formed": "[CH3] + CS(=O)(=O)C1CCN([C]=O)CC1", "bond_dissociation_enthalpy_ev": 3.750}
{"bond": "C-N", "radicals_formed": "C[C]=O + CS(=O)(=O)C1CC[N]CC1", "bond_dissociation_enthalpy_ev": 3.974}
{"bond": "C-H", "radicals_formed": "CC(=O)N1[CH]CC(S(C)(=O)=O)CC1 + [H]", "bond_dissociation_enthalpy_ev": 4.015}
{"bond": "C-H", "radicals_formed": "CC(=O)N1CC[C](S(C)(=O)=O)CC1 + [H]", "bond_dissociation_enthalpy_ev": 4.194}
{"bond": "C-H", "radicals_formed": "[CH2]C(=O)N1CCC(S(C)(=O)=O)CC1 + [H]", "bond_dissociation_enthalpy_ev": 4.298}
{"bond": "C-H", "radicals_formed": "CC(=O)N1C[CH]C(S(C)(=O)=O)CC1 + [H]", "bond_dissociation_enthalpy_ev": 4.300}
{"bond": "C-H", "radicals_formed": "[CH2]S(=O)(=O)C1CCN(C(C)=O)CC1 + [H]", "bond_dissociation_enthalpy_ev": 4.527}